# Proton affinities, calculated (gas phase, 298.15 K, ±0.5 kcal/mol)

## CCCc1cccc(O)c1

ion formed,atom,proton affinity (kcal/mol)
CCCc1cccc([OH2+])c1,O,180.7

## CCCc1cccc(S)c1

ion formed,atom,proton affinity (kcal/mol)
CCCc1cccc([SH2+])c1,S,191.6

## CCc1cccc(CCC#N)c1

ion formed,atom,proton affinity (kcal/mol)
CCc1cccc(CCC#[NH+])c1,N,194.1